Calculated effects of one substituent (isolated molecules, 298.15 K, from a machine-learned potential, ±0.02 eV)

Bond dissociation enthalpy

{"substituent": "trifluoromethyl", "molecule": "CSC(CO)CC(F)(F)F", "product": "CSC([CH]O)CC(F)(F)F + [H]", "bond_dissociation_enthalpy_ev": 4.036}
{"substituent": "H", "molecule": "CSC(C)CO", "product": "CSC(C)[CH]O + [H]", "bond_dissociation_enthalpy_ev": 4.043}
{"substituent": "ethyl", "molecule": "CCCC(CO)SC", "product": "CCCC([CH]O)SC + [H]", "bond_dissociation_enthalpy_ev": 4.044}
{"substituent": "cyclobutyl", "molecule": "CSC(CO)CC1CCC1", "product": "CSC([CH]O)CC1CCC1 + [H]", "bond_dissociation_enthalpy_ev": 4.055}
{"substituent": "propynyl", "molecule": "CC#CCC(CO)SC", "product": "CC#CCC([CH]O)SC + [H]", "bond_dissociation_enthalpy_ev": 4.056}
{"substituent": "chloromethyl", "molecule": "CSC(CO)CCCl", "product": "CSC([CH]O)CCCl + [H]", "bond_dissociation_enthalpy_ev": 4.085}

{"substituent": "methylthio", "molecule": "CSCOC(=O)NCCl", "product": "CSCOC(=O)N[CH]Cl + [H]", "bond_dissociation_enthalpy_ev": 4.118}
{"substituent": "dimethylamino", "molecule": "CN(C)COC(=O)NCCl", "product": "CN(C)COC(=O)N[CH]Cl + [H]", "bond_dissociation_enthalpy_ev": 4.122}
{"substituent": "benzyl", "molecule": "O=C(NCCl)OCCc1ccccc1", "product": "O=C(N[CH]Cl)OCCc1ccccc1 + [H]", "bond_dissociation_enthalpy_ev": 4.144}
{"substituent": "cyclopropyl", "molecule": "O=C(NCCl)OCC1CC1", "product": "O=C(N[CH]Cl)OCC1CC1 + [H]", "bond_dissociation_enthalpy_ev": 4.152}
{"substituent": "isopropyl", "molecule": "CC(C)COC(=O)NCCl", "product": "CC(C)COC(=O)N[CH]Cl + [H]", "bond_dissociation_enthalpy_ev": 4.152}
{"substituent": "tert-butyl", "molecule": "CC(C)(C)COC(=O)NCCl", "product": "CC(C)(C)COC(=O)N[CH]Cl + [H]", "bond_dissociation_enthalpy_ev": 4.152}
{"substituent": "ethyl", "molecule": "CCCOC(=O)NCCl", "product": "CCCOC(=O)N[CH]Cl + [H]", "bond_dissociation_enthalpy_ev": 4.154}
{"substituent": "H", "molecule": "COC(=O)NCCl", "product": "COC(=O)N[CH]Cl + [H]", "bond_dissociation_enthalpy_ev": 4.154}
{"substituent": "acetamido", "molecule": "CC(=O)NCOC(=O)NCCl", "product": "CC(=O)NCOC(=O)N[CH]Cl + [H]", "bond_dissociation_enthalpy_ev": 4.155}
{"substituent": "ethynyl", "molecule": "C#CCOC(=O)NCCl", "product": "C#CCOC(=O)N[CH]Cl + [H]", "bond_dissociation_enthalpy_ev": 4.155}
{"substituent": "hydroxy", "molecule": "O=C(NCCl)OCO", "product": "O=C(N[CH]Cl)OCO + [H]", "bond_dissociation_enthalpy_ev": 4.157}
{"substituent": "methoxycarbonyl", "molecule": "COC(=O)COC(=O)NCCl", "product": "COC(=O)COC(=O)N[CH]Cl + [H]", "bond_dissociation_enthalpy_ev": 4.158}
{"substituent": "fluoro", "molecule": "O=C(NCCl)OCF", "product": "O=C(N[CH]Cl)OCF + [H]", "bond_dissociation_enthalpy_ev": 4.161}
{"substituent": "vinyl", "molecule": "C=CCOC(=O)NCCl", "product": "C=CCOC(=O)N[CH]Cl + [H]", "bond_dissociation_enthalpy_ev": 4.162}
{"substituent": "cyano", "molecule": "N#CCOC(=O)NCCl", "product": "N#CCOC(=O)N[CH]Cl + [H]", "bond_dissociation_enthalpy_ev": 4.169}
{"substituent": "amino", "molecule": "NCOC(=O)NCCl", "product": "NCOC(=O)N[CH]Cl + [H]", "bond_dissociation_enthalpy_ev": 4.182}
{"substituent": "hydroxymethyl", "molecule": "O=C(NCCl)OCCO", "product": "O=C(N[CH]Cl)OCCO + [H]", "bond_dissociation_enthalpy_ev": 4.186}
{"substituent": "methyl", "molecule": "CCOC(=O)NCCl", "product": "CCOC(=O)N[CH]Cl + [H]", "bond_dissociation_enthalpy_ev": 4.197}
{"substituent": "carboxy", "molecule": "O=C(O)COC(=O)NCCl", "product": "O=C(O)COC(=O)N[CH]Cl + [H]", "bond_dissociation_enthalpy_ev": 4.199}
{"substituent": "methoxy", "molecule": "COCOC(=O)NCCl", "product": "COCOC(=O)N[CH]Cl + [H]", "bond_dissociation_enthalpy_ev": 4.210}

Proton affinity

{"substituent": "cyano", "molecule": "N#CCC(=O)OP(=O)(O)O", "product": "N#CCC(=O)[OH+]P(=O)(O)O", "proton_affinity_ev": 6.956}
{"substituent": "trifluoromethyl", "molecule": "O=C(CC(F)(F)F)OP(=O)(O)O", "product": "O=C(CC(F)(F)F)[OH+]P(=O)(O)O", "proton_affinity_ev": 7.104}
{"substituent": "difluoromethyl", "molecule": "O=C(CC(F)F)OP(=O)(O)O", "product": "O=C(CC(F)F)[OH+]P(=O)(O)O", "proton_affinity_ev": 7.305}
{"substituent": "hydroxy", "molecule": "O=C(CO)OP(=O)(O)O", "product": "O=C(CO)[OH+]P(=O)(O)O", "proton_affinity_ev": 7.413}
{"substituent": "fluoromethyl", "molecule": "O=C(CCF)OP(=O)(O)O", "product": "O=C(CCF)[OH+]P(=O)(O)O", "proton_affinity_ev": 7.517}
{"substituent": "phenoxy", "molecule": "O=C(COc1ccccc1)OP(=O)(O)O", "product": "O=C(COc1ccccc1)[OH+]P(=O)(O)O", "proton_affinity_ev": 7.593}